Conformers of O=C(O)C/C=C\C=C/C1CCC1 (computed, gas phase, atoms numbered as in the SMILES, hydrogens last, ±0.4 kJ/mol)

| conformer | shape | energy above the lowest (kJ/mol) |
| --- | --- | --- |
| 1 | O1-C2-O3-H13 0°; O1-C2-C4-C5 -1°; C2-C4-C5-C6 175°; C5-C6-C7-C8 -180°; C7-C8-C9-C10 -130° | 0.00 |
| 2 | O1-C2-O3-H13 2°; O1-C2-C4-C5 -104°; C2-C4-C5-C6 85°; C5-C6-C7-C8 178°; C7-C8-C9-C10 -133° | 1.59 |
| 3 | O1-C2-O3-H13 -1°; O1-C2-C4-C5 116°; C2-C4-C5-C6 -104°; C5-C6-C7-C8 -179°; C7-C8-C9-C10 -129° | 1.72 |
| 4 | O1-C2-O3-H13 0°; O1-C2-C4-C5 -7°; C2-C4-C5-C6 121°; C5-C6-C7-C8 -57°; C7-C8-C9-C10 -130° | 3.06 |